# Heats of reaction (computed, isolated molecules, 298.15 K, from a machine-learned potential, ±3 kJ/mol)

| reaction | type | reaction enthalpy (kJ/mol) | ΔG (kJ/mol) | log10 K |
| --- | --- | --- | --- | --- |
| CP(C)C1(Cl)NC1OC(F)(F)F + hydrogen chloride, Cl -> CP(C)C1NC1OC(F)(F)F + chlorine, ClCl | reverse of the chlorination of a saturated carbon | 121 | 117 | -20.5 |
| CP(CCl)C1NC1OC(F)(F)F + hydrogen chloride, Cl -> CP(C)C1NC1OC(F)(F)F + chlorine, ClCl | reverse of the chlorination of a saturated carbon | 109 | 106 | -18.6 |
| CP(C)C1NCC2CCCC21Cl + hydrogen chloride, Cl -> CP(C)C1NCC2CCCC21 + chlorine, ClCl | reverse of the chlorination of a saturated carbon | 135 | 131 | -23.0 |
| CP(C)C1NCC2CCC(Cl)C21 + hydrogen chloride, Cl -> CP(C)C1NCC2CCCC21 + chlorine, ClCl | reverse of the chlorination of a saturated carbon | 134 | 131 | -22.9 |